Computed effects of one substituent (isolated molecules, 298.15 K, ±1.9 kJ/mol)

Bond dissociation enthalpy

substituent: molecule; product; bond dissociation enthalpy (kJ/mol)
- dimethylamino: CN(C)NC(=S)NCF; CN(C)[N]C(=S)NCF + [H]; 353.1
- vinyl: C=CNC(=S)NCF; C=C[N]C(=S)NCF + [H]; 372.4
- 4-cyanophenyl: N#Cc1ccc(NC(=S)NCF)cc1; N#Cc1ccc([N]C(=S)NCF)cc1 + [H]; 376.9
- formyl: O=CNC(=S)NCF; O=C[N]C(=S)NCF + [H]; 393.0
- H: NC(=S)NCF; [NH]C(=S)NCF + [H]; 407.2
- ethyl: CCNC(=S)NCF; CC[N]C(=S)NCF + [H]; 408.3
- propargyl: C#CCNC(=S)NCF; C#CC[N]C(=S)NCF + [H]; 412.8

Proton affinity

substituent: molecule; product; proton affinity (kJ/mol)
- cyano: N#CN1CCOC(CO)C1; N#CN1CC[OH+]C(CO)C1; 798.4
- chloro: OCC1CN(Cl)CCO1; OCC1CN(Cl)CC[OH+]1; 822.0
- carboxy: O=C(O)N1CCOC(CO)C1; O=C(O)N1CC[OH+]C(CO)C1; 827.6
- ethynyl: C#CN1CCOC(CO)C1; C#CN1CC[OH+]C(CO)C1; 829.0
- acetoxy: CC(=O)ON1CCOC(CO)C1; CC(=O)ON1CC[OH+]C(CO)C1; 835.5
- methoxycarbonyl: COC(=O)N1CCOC(CO)C1; COC(=O)N1CC[OH+]C(CO)C1; 835.6
- benzyl: OCC1CN(Cc2ccccc2)CCO1; OCC1CN(Cc2ccccc2)CC[OH+]1; 856.9
- aminomethyl: NCN1CCOC(CO)C1; NCN1CC[OH+]C(CO)C1; 860.0

- 4-cyanophenyl: CC#CCSCc1ccc(C#N)cc1; CC#CC[SH+]Cc1ccc(C#N)cc1; 831.9
- hydroxy: CC#CCSCO; CC#CC[SH+]CO; 832.1
- 4-(trifluoromethyl)phenyl: CC#CCSCc1ccc(C(F)(F)F)cc1; CC#CC[SH+]Cc1ccc(C(F)(F)F)cc1; 839.5
- chloromethyl: CC#CCSCCCl; CC#CC[SH+]CCCl; 841.9
- H: CC#CCSC; CC#CC[SH+]C; 844.5
- methyl: CC#CCSCC; CC#CC[SH+]CC; 854.8
- propargyl: C#CCCSCC#CC; C#CCC[SH+]CC#CC; 857.3
- methoxymethyl: CC#CCSCCOC; CC#CC[SH+]CCOC; 871.8